## Calculated conformers of C=CCCO/C=C/C(C)=O (gas phase, atoms numbered as in the SMILES, hydrogens last, from a machine-learned potential, ±0.004 eV)

{"conformer": "1", "shape": "C1-C2-C3-C4 -120°; C2-C3-C4-O5 -65°; C3-C4-O5-C6 180°; C4-O5-C6-C7 -1°; C6-C7-C8-C9 -1°", "relative_energy_ev": 0.000}
{"conformer": "2", "shape": "C1-C2-C3-C4 -116°; C2-C3-C4-O5 -177°; C3-C4-O5-C6 -179°; C4-O5-C6-C7 -1°; C6-C7-C8-C9 -1°", "relative_energy_ev": 0.000}
{"conformer": "3", "shape": "C1-C2-C3-C4 115°; C2-C3-C4-O5 178°; C3-C4-O5-C6 179°; C4-O5-C6-C7 1°; C6-C7-C8-C9 -179°", "relative_energy_ev": 0.004}
{"conformer": "4", "shape": "C1-C2-C3-C4 0°; C2-C3-C4-O5 180°; C3-C4-O5-C6 180°; C4-O5-C6-C7 -1°; C6-C7-C8-C9 179°", "relative_energy_ev": 0.024}
{"conformer": "5", "shape": "C1-C2-C3-C4 -2°; C2-C3-C4-O5 70°; C3-C4-O5-C6 179°; C4-O5-C6-C7 1°; C6-C7-C8-C9 0°", "relative_energy_ev": 0.031}